Calculated torsional profiles (isolated molecules, the rest relaxed at each angle, atoms numbered as in the SMILES, hydrogens last, ±0.4 kJ/mol)

**O=C1C[C@@H](C(=O)O)CO1**

{"c3_c4_c5_o6_angle_degrees": 0, "energy_kj_per_mol": 0}
{"c3_c4_c5_o6_angle_degrees": 30, "energy_kj_per_mol": 2}
{"c3_c4_c5_o6_angle_degrees": 60, "energy_kj_per_mol": 6}
{"c3_c4_c5_o6_angle_degrees": 90, "energy_kj_per_mol": 3}
{"c3_c4_c5_o6_angle_degrees": 120, "energy_kj_per_mol": 1}
{"c3_c4_c5_o6_angle_degrees": 150, "energy_kj_per_mol": 2}
{"c3_c4_c5_o6_angle_degrees": 180, "energy_kj_per_mol": 4}
{"c3_c4_c5_o6_angle_degrees": 210, "energy_kj_per_mol": 4}
{"c3_c4_c5_o6_angle_degrees": 240, "energy_kj_per_mol": 4}
{"c3_c4_c5_o6_angle_degrees": 270, "energy_kj_per_mol": 6}
{"c3_c4_c5_o6_angle_degrees": 300, "energy_kj_per_mol": 6}
{"c3_c4_c5_o6_angle_degrees": 330, "energy_kj_per_mol": 2}

**C[C@@H](N=O)c1cccs1**

{"c1_c2_n3_o4_angle_degrees": 0, "energy_kj_per_mol": 3}
{"c1_c2_n3_o4_angle_degrees": 30, "energy_kj_per_mol": 4}
{"c1_c2_n3_o4_angle_degrees": 60, "energy_kj_per_mol": 5}
{"c1_c2_n3_o4_angle_degrees": 90, "energy_kj_per_mol": 5}
{"c1_c2_n3_o4_angle_degrees": 120, "energy_kj_per_mol": 3}
{"c1_c2_n3_o4_angle_degrees": 150, "energy_kj_per_mol": 5}
{"c1_c2_n3_o4_angle_degrees": 180, "energy_kj_per_mol": 6}
{"c1_c2_n3_o4_angle_degrees": 210, "energy_kj_per_mol": 2}
{"c1_c2_n3_o4_angle_degrees": 240, "energy_kj_per_mol": 0}
{"c1_c2_n3_o4_angle_degrees": 270, "energy_kj_per_mol": 2}
{"c1_c2_n3_o4_angle_degrees": 300, "energy_kj_per_mol": 7}
{"c1_c2_n3_o4_angle_degrees": 330, "energy_kj_per_mol": 7}

**O[C@@H]([SiH3])CBr**

{"o1_c2_c4_br5_angle_degrees": 0, "energy_kj_per_mol": 34}
{"o1_c2_c4_br5_angle_degrees": 30, "energy_kj_per_mol": 18}
{"o1_c2_c4_br5_angle_degrees": 60, "energy_kj_per_mol": 2}
{"o1_c2_c4_br5_angle_degrees": 90, "energy_kj_per_mol": 6}
{"o1_c2_c4_br5_angle_degrees": 120, "energy_kj_per_mol": 16}
{"o1_c2_c4_br5_angle_degrees": 150, "energy_kj_per_mol": 7}
{"o1_c2_c4_br5_angle_degrees": 180, "energy_kj_per_mol": 0}
{"o1_c2_c4_br5_angle_degrees": 210, "energy_kj_per_mol": 9}
{"o1_c2_c4_br5_angle_degrees": 240, "energy_kj_per_mol": 17}
{"o1_c2_c4_br5_angle_degrees": 270, "energy_kj_per_mol": 8}
{"o1_c2_c4_br5_angle_degrees": 300, "energy_kj_per_mol": 6}
{"o1_c2_c4_br5_angle_degrees": 330, "energy_kj_per_mol": 22}